# Conformers (computed, gas phase, atoms numbered as in the SMILES, hydrogens last, machine-learned potential, ±0.004 eV)

## COC(=O)CN[N+](=O)[O-]

conformer,shape,relative energy (eV)
1,C1-O2-C3-O4 0°; O2-C3-C5-N6 -168°; C3-C5-N6-N7 64°; C5-N6-N7-O8 25°,0.000
2,C1-O2-C3-O4 -1°; O2-C3-C5-N6 168°; C3-C5-N6-N7 154°; C5-N6-N7-O8 24°,0.027

## COC(=O)COC(=O)CC#N

conformer,shape,relative energy (eV)
1,C1-O2-C3-O4 0°; O2-C3-C5-O6 -179°; C3-C5-O6-C7 73°; C5-O6-C7-O8 7°; O6-C7-C9-C10 -36°,0.000
2,C1-O2-C3-O4 -1°; O2-C3-C5-O6 -176°; C3-C5-O6-C7 71°; C5-O6-C7-O8 8°; O6-C7-C9-C10 -169°,0.006
3,C1-O2-C3-O4 2°; O2-C3-C5-O6 7°; C3-C5-O6-C7 71°; C5-O6-C7-O8 10°; O6-C7-C9-C10 80°,0.047
4,C1-O2-C3-O4 2°; O2-C3-C5-O6 8°; C3-C5-O6-C7 73°; C5-O6-C7-O8 2°; O6-C7-C9-C10 -36°,0.052
5,C1-O2-C3-O4 4°; O2-C3-C5-O6 11°; C3-C5-O6-C7 70°; C5-O6-C7-O8 3°; O6-C7-C9-C10 -179°,0.053

## COC(=O)COC(=O)CC(=O)OC

conformer,shape,relative energy (eV)
1,C1-O2-C3-O4 1°; O2-C3-C5-O6 175°; C3-C5-O6-C7 -75°; C5-O6-C7-O8 -1°; O6-C7-C9-C10 77°,0.000
2,C1-O2-C3-O4 -1°; O2-C3-C5-O6 -176°; C3-C5-O6-C7 73°; C5-O6-C7-O8 6°; O6-C7-C9-C10 -173°,0.005
3,C1-O2-C3-O4 -2°; O2-C3-C5-O6 -12°; C3-C5-O6-C7 -73°; C5-O6-C7-O8 2°; O6-C7-C9-C10 77°,0.037
4,C1-O2-C3-O4 4°; O2-C3-C5-O6 12°; C3-C5-O6-C7 69°; C5-O6-C7-O8 3°; O6-C7-C9-C10 177°,0.039

## COC(=O)COC(=O)CC(=O)OO

conformer,shape,relative energy (eV)
1,C1-O2-C3-O4 0°; O2-C3-C5-O6 176°; C3-C5-O6-C7 -79°; C5-O6-C7-O8 -4°; O6-C7-C9-C10 -31°; hydrogen bond O13-H···O4 1.82 Å,0.000
2,C1-O2-C3-O4 -1°; O2-C3-C5-O6 -178°; C3-C5-O6-C7 73°; C5-O6-C7-O8 5°; O6-C7-C9-C10 -44°; hydrogen bond O13-H···O11 1.85 Å,0.053
3,C1-O2-C3-O4 0°; O2-C3-C5-O6 179°; C3-C5-O6-C7 -74°; C5-O6-C7-O8 -8°; O6-C7-C9-C10 167°; hydrogen bond O13-H···O11 1.85 Å,0.066
4,C1-O2-C3-O4 1°; O2-C3-C5-O6 179°; C3-C5-O6-C7 -73°; C5-O6-C7-O8 -6°; O6-C7-C9-C10 37°; hydrogen bond O13-H···O11 1.85 Å,0.073
5,C1-O2-C3-O4 3°; O2-C3-C5-O6 8°; C3-C5-O6-C7 72°; C5-O6-C7-O8 3°; O6-C7-C9-C10 -180°; hydrogen bond O13-H···O11 1.86 Å,0.098

## COC(=O)COC(=O)CC(F)(F)F

conformer,shape,relative energy (eV)
1,C1-O2-C3-O4 0°; O2-C3-C5-O6 -177°; C3-C5-O6-C7 73°; C5-O6-C7-O8 7°; O6-C7-C9-C10 -166°,0.000
2,C1-O2-C3-O4 0°; O2-C3-C5-O6 175°; C3-C5-O6-C7 -73°; C5-O6-C7-O8 -3°; O6-C7-C9-C10 90°,0.011
3,C1-O2-C3-O4 4°; O2-C3-C5-O6 10°; C3-C5-O6-C7 69°; C5-O6-C7-O8 5°; O6-C7-C9-C10 84°,0.036
4,C1-O2-C3-O4 0°; O2-C3-C5-O6 -176°; C3-C5-O6-C7 71°; C5-O6-C7-O8 6°; O6-C7-C9-C10 85°,0.037
5,C1-O2-C3-O4 3°; O2-C3-C5-O6 9°; C3-C5-O6-C7 71°; C5-O6-C7-O8 3°; O6-C7-C9-C10 -177°,0.040

## COC(=O)COC(=O)CCCl

conformer,shape,relative energy (eV)
1,C1-O2-C3-O4 0°; O2-C3-C5-O6 177°; C3-C5-O6-C7 -73°; C5-O6-C7-O8 -6°; O6-C7-C9-C10 152°,0.000
2,C1-O2-C3-O4 -1°; O2-C3-C5-O6 -175°; C3-C5-O6-C7 72°; C5-O6-C7-O8 5°; O6-C7-C9-C10 176°,0.004
3,C1-O2-C3-O4 0°; O2-C3-C5-O6 -177°; C3-C5-O6-C7 72°; C5-O6-C7-O8 9°; O6-C7-C9-C10 89°,0.020
4,C1-O2-C3-O4 1°; O2-C3-C5-O6 174°; C3-C5-O6-C7 -72°; C5-O6-C7-O8 -4°; O6-C7-C9-C10 45°,0.028
5,C1-O2-C3-O4 3°; O2-C3-C5-O6 13°; C3-C5-O6-C7 69°; C5-O6-C7-O8 2°; O6-C7-C9-C10 179°,0.042